Computed heats of reaction (isolated molecules, 298.15 K, ±0.6 to 1.3 kcal/mol)

| reaction | type | heat of reaction (kcal/mol) | Gibbs energy of reaction (kcal/mol) |
| --- | --- | --- | --- |
| CNc1cc(C(F)CO)c(C(CN)N(C)C)nc1[Si](C)(C)C = CNc1cc(C(F)C=O)c(C(CN)N(C)C)nc1[Si](C)(C)C + [H][H] (hydrogen) | loss of hydrogen from the alcohol | 23.9 | 15.6 |
| CNc1cc(C)on1 + ClCl (chlorine) = CNc1noc(C)c1Cl + Cl (hydrogen chloride) | chlorination of the aromatic ring | -26.8 | -26.6 |
| CNc1cc(CC=NO)cs1 + ClCl (chlorine) = CNc1cc(C(Cl)C=NO)cs1 + Cl (hydrogen chloride) | chlorination of a saturated carbon | -27.0 | -26.7 |
| CNc1cc(Cl)c(C(N)=O)cc1C + ClCl (chlorine) = CNc1cc(Cl)c(C(N)=O)c(Cl)c1C + Cl (hydrogen chloride) | chlorination of the aromatic ring | -24.6 | -24.8 |
| CNc1cc(Cl)c(S(C)(=O)=O)c(N)c1NC + ClCl (chlorine) = CNc1cc(Cl)c(S(=O)(=O)CCl)c(N)c1NC + Cl (hydrogen chloride) | chlorination of a saturated carbon | -24.2 | -23.4 |
| CNc1cc(F)c2nc(S(C)(=O)=O)ccc2c1OC(F)(F)F + ClCl (chlorine) = CS(=O)(=O)c1ccc2c(OC(F)(F)F)c(NCCl)cc(F)c2n1 + Cl (hydrogen chloride) | chlorination of a saturated carbon | -30.4 | -29.1 |
| CNc1cc(F)cc(NC(=O)c2ccccc2)c1 + O (water) = CNc1cc(N)cc(F)c1 + O=C(O)c1ccccc1 (benzoic acid) | hydrolysis of the C(=O)-N bond | 1.4 | -0.7 |
| CNc1cc(F)ns1 + ClCl (chlorine) = CNc1snc(F)c1Cl + Cl (hydrogen chloride) | chlorination of the aromatic ring | -26.6 | -26.3 |
| CNc1cc(N)nn1C(C)(C)C + ClCl (chlorine) = CNc1cc(N)nn1C(C)(C)CCl + Cl (hydrogen chloride) | chlorination of a saturated carbon | -28.6 | -27.4 |
| CNc1cc(O)[nH]c1Cl + O[N+](=O)[O-] (nitric acid) = CNc1c(Cl)[nH]c(O)c1[N+](=O)[O-] + O (water) | nitration of the aromatic ring with nitric acid | -38.7 | -35.7 |
| CNc1cc(OC(C)[Si](C)(C)C)c(NNCCO)c(SC)c1 + OO (hydrogen peroxide) = CNc1cc(OC(C)[Si](C)(C)C)c(NNCCO)c(S(C)=O)c1 + O (water) | oxidation of the sulfur atom with hydrogen peroxide | -50.7 | -47.8 |
| CNc1cc([N+](=O)[O-])c(OC(=O)c2cc(NC(C)=O)n[nH]2)nn1 + O[N+](=O)[O-] (nitric acid) = CNc1nnc(OC(=O)c2cc(NC(C)=O)n[nH]2)c([N+](=O)[O-])c1[N+](=O)[O-] + O (water) | nitration of the aromatic ring with nitric acid | -19.1 | -17.3 |